Computed conformers of CN(C)[C@H]1c2cn[nH]c2CC[C@]2(C)CC[C@H]2[C@@H]1C(N)=O (gas phase, atoms numbered as in the SMILES, hydrogens last, ±0.004 eV)

conformer,shape,relative energy (eV)
1,C1-N2-C4-C5 173°; C16-C17-C18-N19 -62°; C17-C18-N19-H43 -4°,0.000
2,C1-N2-C4-C5 69°; C16-C17-C18-N19 162°; C17-C18-N19-H43 22°; hydrogen bond N19-H···N2 2.17 Å,0.060
3,C1-N2-C4-C5 -73°; C16-C17-C18-N19 -91°; C17-C18-N19-H43 -176°; hydrogen bond N19-H···N2 2.10 Å,0.088